## Bond dissociation enthalpies of C1=CC(C2CO2)C=C1, calculated (gas phase, 298.15 K, ±0.5 kcal/mol)

bond	radicals formed	bond dissociation enthalpy (kcal/mol)
C-C	[CH]1C=CC=C1 + [CH]1CO1	77.5
C-H	[C]1=CC(C2CO2)C=C1 + hydrogen atom, [H]	115.5
C-H	[C]1=CC=CC1C1CO1 + hydrogen atom, [H]	116.4
C-H	C1=C[C](C2CO2)C=C1 + hydrogen atom, [H]	78.7
C-H	C1=CC([C]2CO2)C=C1 + hydrogen atom, [H]	102.8
C-H	[CH]1OC1C1C=CC=C1 + hydrogen atom, [H]	103.7